Isomers of C5H6O4, computed (isolated molecules, 298.15 K, ±0.008 eV)

{"isomer": "O=C/C=C\\[C@@H](O)C(=O)O", "enthalpy_above_the_lowest_of_these_ev": 0.000}
{"isomer": "O=C/C=C/[C@@H](O)C(=O)O", "enthalpy_above_the_lowest_of_these_ev": 0.006}